**Bond dissociation enthalpy by substituent, computed (gas phase, 298.15 K, from a machine-learned potential, ±0.02 eV)**

substituent: molecule | product | bond dissociation enthalpy (eV)
isopropyl: CC(C)CC(=O)CC#N | CC(C)[CH]C(=O)CC#N + [H] | 3.957
trifluoromethyl: N#CCC(=O)CC(F)(F)F | N#CCC(=O)[CH]C(F)(F)F + [H] | 4.291
vinyl: C=CCC(=O)CC#N | C=C[CH]C(=O)CC#N + [H] | 3.484
bromo: N#CCC(=O)CBr | N#CCC(=O)[CH]Br + [H] | 3.973
ethyl: CCCC(=O)CC#N | CC[CH]C(=O)CC#N + [H] | 3.944
dimethylamino: CN(C)CC(=O)CC#N | CN(C)[CH]C(=O)CC#N + [H] | 3.279
carbamoyl: N#CCC(=O)CC(N)=O | N#CCC(=O)[CH]C(N)=O + [H] | 4.074
benzyl: N#CCC(=O)CCc1ccccc1 | N#CCC(=O)[CH]Cc1ccccc1 + [H] | 3.951
allyl: C=CCCC(=O)CC#N | C=CC[CH]C(=O)CC#N + [H] | 3.960
formyl: N#CCC(=O)CC=O | N#CCC(=O)[CH]C=O + [H] | 3.974
methylthio: CSCC(=O)CC#N | CS[CH]C(=O)CC#N + [H] | 3.598
fluoro: N#CCC(=O)CF | N#CCC(=O)[CH]F + [H] | 3.948

ethynyl: C#CC(=N)Cc1ccccc1 | C#C[C]=N + [CH2]c1ccccc1 | 3.230
formyl: N=C(C=O)Cc1ccccc1 | N=[C]C=O + [CH2]c1ccccc1 | 3.400
phenoxy: N=C(Cc1ccccc1)Oc1ccccc1 | N=[C]Oc1ccccc1 + [CH2]c1ccccc1 | 3.554
H: N=CCc1ccccc1 | [CH]=N + [CH2]c1ccccc1 | 3.340
methoxy: COC(=N)Cc1ccccc1 | CO[C]=N + [CH2]c1ccccc1 | 3.602
bromo: N=C(Br)Cc1ccccc1 | N=[C]Br + [CH2]c1ccccc1 | 3.434
allyl: C=CCC(=N)Cc1ccccc1 | C=CC[C]=N + [CH2]c1ccccc1 | 3.377
amino: N=C(N)Cc1ccccc1 | N=[C]N + [CH2]c1ccccc1 | 3.392
4-fluorophenyl: N=C(Cc1ccccc1)c1ccc(F)cc1 | N=[C]c1ccc(F)cc1 + [CH2]c1ccccc1 | 3.334